Reaction thermochemistry (computed, gas phase, 298.15 K, ±0.04 eV):

reaction	heat of reaction (eV)
c1ccc(Cc2ccc3ccoc3c2)cc1 + chlorine, ClCl -> Clc1cc(Cc2ccccc2)cc2occc12 + hydrogen chloride, Cl	-1.290
c1ccc(Cc2ccc3ccoc3c2)cc1 + chlorine, ClCl -> Clc1cccc(Cc2ccc3ccoc3c2)c1 + hydrogen chloride, Cl	-1.287
c1ccc(Cc2ccc3ccoc3c2)cc1 + nitric acid, O[N+](=O)[O-] -> O=[N+]([O-])c1cc2ccoc2cc1Cc1ccccc1 + water, O	-1.231
c1ccc(Cc2ccc3ccoc3c2)cc1 + nitric acid, O[N+](=O)[O-] -> O=[N+]([O-])c1ccc(Cc2ccc3ccoc3c2)cc1 + water, O	-1.341
c1ccc2oc(C3CC3)cc2c1 + hydrogen, [H][H] -> CC(C)c1cc2ccccc2o1	-1.633
c1ccc2oc(C3CC3)cc2c1 + chlorine, ClCl -> ClC1(c2cc3ccccc3o2)CC1 + hydrogen chloride, Cl	-1.181
c1ccc2oc(C3CC3)cc2c1 + nitric acid, O[N+](=O)[O-] -> O=[N+]([O-])c1c(C2CC2)oc2ccccc12 + water, O	-1.298
c1ccc2oc(C3CC3)cc2c1 + chlorine, ClCl -> ClC1CC1c1cc2ccccc2o1 + hydrogen chloride, Cl	-1.164
Brc1cccc(-c2ccco2)c1 + nitric acid, O[N+](=O)[O-] -> O=[N+]([O-])c1cc(Br)cc(-c2ccco2)c1 + water, O	-1.260
Brc1cccc(-c2ccco2)c1 + hydrogen chloride, Cl -> Clc1cccc(-c2ccco2)c1 + hydrogen bromide, Br	0.046
Brc1cccc(-c2ccco2)c1 + chlorine, ClCl -> Clc1ccoc1-c1cccc(Br)c1 + hydrogen chloride, Cl	-1.112
Brc1cccc(-c2ccco2)c1 + nitric acid, O[N+](=O)[O-] -> O=[N+]([O-])c1ccc(-c2ccco2)cc1Br + water, O	-1.018
Brc1cccc(Cc2ccccc2)c1 + chlorine, ClCl -> Clc1c(Br)cccc1Cc1ccccc1 + hydrogen chloride, Cl	-1.203
Brc1cccc(Cc2ccccc2)c1 + chlorine, ClCl -> Clc1cccc(Cc2cccc(Br)c2)c1 + hydrogen chloride, Cl	-1.280
Brc1cccc(Cc2ccccc2)c1 + nitric acid, O[N+](=O)[O-] -> O=[N+]([O-])c1ccc(Cc2ccccc2)cc1Br + water, O	-1.030
Brc1cccc(Cc2ccccc2)c1 + nitric acid, O[N+](=O)[O-] -> O=[N+]([O-])c1ccc(Cc2cccc(Br)c2)cc1 + water, O	-1.332
C#Cc1cccc(-c2ccccc2)c1 + methane, C -> acetylene, C#C + Cc1cccc(-c2ccccc2)c1	0.349
C#Cc1cccc(-c2ccccc2)c1 + nitric acid, O[N+](=O)[O-] -> C#Cc1ccc([N+](=O)[O-])c(-c2ccccc2)c1 + water, O	-1.102
C#Cc1cccc(-c2ccccc2)c1 + hydrogen, [H][H] -> C=Cc1cccc(-c2ccccc2)c1	-1.771
C#Cc1cccc(-c2ccccc2)c1 + nitric acid, O[N+](=O)[O-] -> C#Cc1cccc(-c2ccccc2)c1[N+](=O)[O-] + water, O	-1.019
C#Cc1cccc(C#C)c1 + chlorine, ClCl -> C#Cc1ccc(Cl)c(C#C)c1 + hydrogen chloride, Cl	-1.216
C#Cc1cccc(C#C)c1 + nitric acid, O[N+](=O)[O-] -> C#Cc1cccc(C#C)c1[N+](=O)[O-] + water, O	-0.973
C#Cc1cccc(C#C)c1 + hydrogen, [H][H] -> C#Cc1cccc(C=C)c1	-1.782
C#Cc1cccc(C#C)c1 + nitric acid, O[N+](=O)[O-] -> C#Cc1cc(C#C)cc([N+](=O)[O-])c1 + water, O	-1.240